Computed reaction energies (isolated molecules, 298.15 K, ±3 kJ/mol)

reaction	type	reaction enthalpy (kJ/mol)
NC(=O)C1CCC(C(N)=O)C1 + ClCl -> NC(=O)C1CC(Cl)C(C(N)=O)C1 + Cl	chlorination of a saturated carbon	-126
NC(=O)C1CCC(Cl)C1 -> NC(=O)C1CC=CC1 + Cl	loss of hydrogen chloride	65